**Bond dissociation enthalpies (computed, isolated molecules, 298.15 K, some bonds left out, ±1.9 kJ/mol)**

O=CC=Cc1ccco1

| bond | radicals formed | bond dissociation enthalpy (kJ/mol) |
| --- | --- | --- |
| C-C | [CH]=CC=O + [c]1ccco1 | 539 |
| C-H | O=CC=Cc1c[c]co1 + hydrogen atom ([H]) | 504 |
| C-H | O=CC=Cc1[c]cco1 + hydrogen atom ([H]) | 503 |
| C-H | O=CC=Cc1cc[c]o1 + hydrogen atom ([H]) | 502 |
| C-H | O=C[C]=Cc1ccco1 + hydrogen atom ([H]) | 479 |
| C-H | O=CC=[C]c1ccco1 + hydrogen atom ([H]) | 445 |
| C-C | formyl radical ([CH]=O) + [CH]=Cc1ccco1 | 419 |
| C-H | O=[C]C=Cc1ccco1 + hydrogen atom ([H]) | 378 |

O=CC=Cc1ccncc1

| bond | radicals formed | bond dissociation enthalpy (kJ/mol) |
| --- | --- | --- |
| C-C | [CH]=CC=O + [c]1ccncc1 | 490 |
| C-H | O=CC=Cc1[c]cncc1 + hydrogen atom ([H]) | 473 |
| C-H | O=C[C]=Cc1ccncc1 + hydrogen atom ([H]) | 472 |
| C-H | O=CC=Cc1c[c]ncc1 + hydrogen atom ([H]) | 450 |
| C-H | O=CC=[C]c1ccncc1 + hydrogen atom ([H]) | 440 |
| C-C | formyl radical ([CH]=O) + [CH]=Cc1ccncc1 | 407 |
| C-H | O=[C]C=Cc1ccncc1 + hydrogen atom ([H]) | 379 |

O=NOC=CCc1ccccc1

| bond | radicals formed | bond dissociation enthalpy (kJ/mol) |
| --- | --- | --- |
| C-H | O=NOC=CCc1cc[c]cc1 + hydrogen atom ([H]) | 472 |
| C-H | O=NOC=CCc1[c]cccc1 + hydrogen atom ([H]) | 471 |
| C-H | O=NOC=CCc1c[c]ccc1 + hydrogen atom ([H]) | 471 |
| C-H | O=NOC=[C]Cc1ccccc1 + hydrogen atom ([H]) | 465 |
| C-C | [CH]=CON=O + benzyl radical ([CH2]c1ccccc1) | 383 |
| C-C | [CH2]C=CON=O + phenyl radical ([c]1ccccc1) | 364 |
| C-H | O=NOC=C[CH]c1ccccc1 + hydrogen atom ([H]) | 339 |
| C-O | [O]N=O + [CH]=CCc1ccccc1 | 304 |
| N-O | [N]=O + [O]C=CCc1ccccc1 | 65 |

O=P(O)(O)C=CBr

| bond | radicals formed | bond dissociation enthalpy (kJ/mol) |
| --- | --- | --- |
| O-P | O=[P](O)C=CBr + hydroxyl radical ([OH]) | 505 |
| O-H | [O]P(=O)(O)C=CBr + hydrogen atom ([H]) | 483 |
| C-H | O=P(O)(O)[C]=CBr + hydrogen atom ([H]) | 461 |
| C-H | O=P(O)(O)C=[C]Br + hydrogen atom ([H]) | 459 |
| C-P | O=[P](O)O + [CH]=CBr | 420 |
| C-Br | [CH]=CP(=O)(O)O + bromine atom ([Br]) | 334 |

O=S(=O)(O)OC=CCl

| bond | radicals formed | bond dissociation enthalpy (kJ/mol) |
| --- | --- | --- |
| C-H | O=S(=O)(O)O[C]=CCl + hydrogen atom ([H]) | 473 |
| C-H | O=S(=O)(O)OC=[C]Cl + hydrogen atom ([H]) | 467 |
| O-H | [O]S(=O)(=O)OC=CCl + hydrogen atom ([H]) | 462 |
| C-O | [O]S(=O)(=O)O + [CH]=CCl | 413 |
| C-Cl | [CH]=COS(=O)(=O)O + chlorine atom ([Cl]) | 400 |
| O-S | O=[S](=O)OC=CCl + hydroxyl radical ([OH]) | 388 |
| O-S | O=[S](=O)O + [O]C=CCl | 226 |

O=S(=O)(O)OC=CF

| bond | radicals formed | bond dissociation enthalpy (kJ/mol) |
| --- | --- | --- |
| C-F | [CH]=COS(=O)(=O)O + fluorine atom ([F]) | 513 |
| C-H | O=S(=O)(O)OC=[C]F + hydrogen atom ([H]) | 484 |
| C-H | O=S(=O)(O)O[C]=CF + hydrogen atom ([H]) | 481 |
| O-H | [O]S(=O)(=O)OC=CF + hydrogen atom ([H]) | 461 |
| C-O | [O]S(=O)(=O)O + [CH]=CF | 415 |
| O-S | O=[S](=O)OC=CF + hydroxyl radical ([OH]) | 387 |
| O-S | O=[S](=O)O + [O]C=CF | 228 |

O=[N+]([O-])C=CB(O)O

| bond | radicals formed | bond dissociation enthalpy (kJ/mol) |
| --- | --- | --- |
| C-B | [CH]=C[N+](=O)[O-] + O[B]O | 500 |
| O-H | [O]B(O)C=C[N+](=O)[O-] + hydrogen atom ([H]) | 489 |
| C-H | O=[N+]([O-])[C]=CB(O)O + hydrogen atom ([H]) | 474 |
| C-H | O=[N+]([O-])C=[C]B(O)O + hydrogen atom ([H]) | 443 |
| C-N | O=[N+][O-] + [CH]=CB(O)O | 291 |

O=[N+]([O-])C=CC(F)F

| bond | radicals formed | bond dissociation enthalpy (kJ/mol) |
| --- | --- | --- |
| C-H | O=[N+]([O-])[C]=CC(F)F + hydrogen atom ([H]) | 491 |
| C-H | O=[N+]([O-])C=[C]C(F)F + hydrogen atom ([H]) | 478 |
| C-C | [CH]=C[N+](=O)[O-] + F[CH]F | 437 |
| C-F | O=[N+]([O-])C=C[CH]F + fluorine atom ([F]) | 420 |
| C-H | O=[N+]([O-])C=C[C](F)F + hydrogen atom ([H]) | 360 |
| C-N | O=[N+][O-] + [CH]=CC(F)F | 287 |